# Conformers, computed (gas phase, atoms numbered as in the SMILES, hydrogens last, ±0.4 kJ/mol)

## OC[C@@H]1CCO[C@H](Br)C1

| conformer | shape | ΔE (kJ/mol) |
| --- | --- | --- |
| 1 | H10-O1-C2-C3 175°; O1-C2-C3-C4 -67°; C2 on C3 axial; Br8 on C7 axial | 0.00 |
| 2 | H10-O1-C2-C3 70°; O1-C2-C3-C4 46°; C2 on C3 axial; Br8 on C7 axial | 2.89 |
| 3 | H10-O1-C2-C3 86°; O1-C2-C3-C4 -70°; C2 on C3 axial; Br8 on C7 axial | 4.83 |
| 4 | H10-O1-C2-C3 178°; O1-C2-C3-C4 -62°; C2 on C3 equatorial; Br8 on C7 equatorial | 6.12 |
| 5 | H10-O1-C2-C3 -178°; O1-C2-C3-C4 -176°; C2 on C3 equatorial; Br8 on C7 equatorial | 6.79 |

## OC[C@@H]1CCO[C@@H](/N=N/[C@@H]2CC[C@H]3NCCCCC[C@H]3C2)C1

| conformer | shape | ΔE (kJ/mol) |
| --- | --- | --- |
| 1 | H23-O1-C2-C3 -179°; O1-C2-C3-C4 -176°; O6-C7-N8-N9 -143°; N8-N9-C10-C11 -123°; C2 on C3 equatorial; N8 on C7 axial; N9 on C10 equatorial; N14 on C13 equatorial; C19 on C20 axial | 0.00 |
| 2 | H23-O1-C2-C3 -68°; O1-C2-C3-C4 -174°; O6-C7-N8-N9 -154°; N8-N9-C10-C11 -128°; C2 on C3 equatorial; N8 on C7 axial; N9 on C10 equatorial; N14 on C13 equatorial; C19 on C20 axial | 0.83 |
| 3 | H23-O1-C2-C3 -70°; O1-C2-C3-C4 63°; O6-C7-N8-N9 -138°; N8-N9-C10-C11 5°; C2 on C3 equatorial; N8 on C7 axial; N9 on C10 equatorial; N14 on C13 equatorial; C19 on C20 axial | 6.90 |
| 4 | H23-O1-C2-C3 -178°; O1-C2-C3-C4 -176°; O6-C7-N8-N9 -144°; N8-N9-C10-C11 54°; C2 on C3 equatorial; N8 on C7 axial; N9 on C10 equatorial; N14 on C13 equatorial; C19 on C20 axial | 7.84 |

## OC[C@@H]1CCc2cccc(F)c21

| conformer | shape | ΔE (kJ/mol) |
| --- | --- | --- |
| 1 | H13-O1-C2-C3 66°; O1-C2-C3-C4 55° | 0.00 |
| 2 | H13-O1-C2-C3 -64°; O1-C2-C3-C4 -161° | 2.44 |
| 3 | H13-O1-C2-C3 -68°; O1-C2-C3-C4 -65° | 2.69 |
| 4 | H13-O1-C2-C3 -177°; O1-C2-C3-C4 -66° | 3.42 |
| 5 | H13-O1-C2-C3 -176°; O1-C2-C3-C4 -58° | 5.41 |

## OC[C@@H]1CCc2nsc(COc3cccnc3)c21

| conformer | shape | ΔE (kJ/mol) |
| --- | --- | --- |
| 1 | H19-O1-C2-C3 38°; O1-C2-C3-C4 172°; S8-C9-C10-O11 157°; C9-C10-O11-C12 -72°; C10-O11-C12-C13 -178° | 0.00 |
| 2 | H19-O1-C2-C3 77°; O1-C2-C3-C4 -171°; S8-C9-C10-O11 59°; C9-C10-O11-C12 70°; C10-O11-C12-C13 -170° | 4.13 |
| 3 | H19-O1-C2-C3 65°; O1-C2-C3-C4 56°; S8-C9-C10-O11 165°; C9-C10-O11-C12 -75°; C10-O11-C12-C13 -176° | 4.71 |
| 4 | H19-O1-C2-C3 175°; O1-C2-C3-C4 -172°; S8-C9-C10-O11 42°; C9-C10-O11-C12 71°; C10-O11-C12-C13 -173° | 5.12 |
| 5 | H19-O1-C2-C3 54°; O1-C2-C3-C4 179°; S8-C9-C10-O11 116°; C9-C10-O11-C12 175°; C10-O11-C12-C13 1° | 5.70 |

## OC[C@@H]1CN[C@@H](NO)C1

| conformer | shape | ΔE (kJ/mol) |
| --- | --- | --- |
| 1 | H10-O1-C2-C3 -36°; O1-C2-C3-C4 63°; N5-C6-N7-O8 74°; C6-N7-O8-H19 -128°; hydrogen bond O1-H···N5 2.01 Å | 0.00 |
| 2 | H10-O1-C2-C3 -31°; O1-C2-C3-C4 62°; N5-C6-N7-O8 176°; C6-N7-O8-H19 122°; hydrogen bond O1-H···N5 2.02 Å | 3.47 |
| 3 | H10-O1-C2-C3 178°; O1-C2-C3-C4 63°; N5-C6-N7-O8 -62°; C6-N7-O8-H19 -125° | 6.47 |
| 4 | H10-O1-C2-C3 -63°; O1-C2-C3-C4 -59°; N5-C6-N7-O8 -161°; C6-N7-O8-H19 -128° | 7.73 |
| 5 | H10-O1-C2-C3 71°; O1-C2-C3-C4 60°; N5-C6-N7-O8 -62°; C6-N7-O8-H19 -125° | 8.03 |

## OC[C@@H]1CN[C@H](NO)C1

| conformer | shape | ΔE (kJ/mol) |
| --- | --- | --- |
| 1 | H10-O1-C2-C3 -38°; O1-C2-C3-C4 63°; N5-C6-N7-O8 57°; C6-N7-O8-H19 126°; hydrogen bond O1-H···N5 1.98 Å | 0.00 |
| 2 | H10-O1-C2-C3 177°; O1-C2-C3-C4 62°; N5-C6-N7-O8 48°; C6-N7-O8-H19 121°; hydrogen bond N7-H···O1 2.21 Å | 5.84 |
| 3 | H10-O1-C2-C3 -26°; O1-C2-C3-C4 62°; N5-C6-N7-O8 74°; C6-N7-O8-H19 -124°; hydrogen bond O1-H···N5 2.03 Å | 10.50 |
| 4 | H10-O1-C2-C3 -178°; O1-C2-C3-C4 -63°; N5-C6-N7-O8 53°; C6-N7-O8-H19 -44°; hydrogen bond O8-H···N5 2.14 Å | 12.09 |
| 5 | H10-O1-C2-C3 -63°; O1-C2-C3-C4 -60°; N5-C6-N7-O8 53°; C6-N7-O8-H19 122° | 13.44 |